# Isomers, calculated (gas phase, 298.15 K, machine-learned potential, ±0.4 kcal/mol)

## C20H25NO3

isomer	enthalpy above the lowest of these (kcal/mol)
COc1ccc(N(C)[C@H]2CCCOC2)c([C@H](O)c2ccccc2)c1	0.0
COc1ccc(N(C)[C@H]2CCCOC2)c([C@@H](O)c2ccccc2)c1	0.2

## C7H15NOSi

isomer	enthalpy above the lowest of these (kcal/mol)
C[Si](C)(C)[C@H](O)CCC#N	0.0
CC(C)(C)[C@](O)(C#N)C[SiH3]	23.7
C=C(C)CC(=O)N(C)C[SiH3]	31.0
CO/N=C/C=C/[Si](C)(C)C	45.4
C=C(CO/C=C/[SiH3])N(C)C	63.6